## Computed electron affinities of radicals (isolated molecules, 298.15 K, ±0.6 kcal/mol)

radical	anion	electron affinity (kcal/mol)
CS(=O)(=O)C1CC(C2CC2)C[CH]C1=O	CS(=O)(=O)C1CC(C2CC2)C[CH-]C1=O	53.8
[CH2]S(=O)(=O)C1CC(C2CC2)CCC1=O	[CH2-]S(=O)(=O)C1CC(C2CC2)CCC1=O	58.4
CS(=O)(=O)[C]1CC(C2CC2)CCC1=O	CS(=O)(=O)[C-]1CC(C2CC2)CCC1=O	66.3